Calculated reaction thermochemistry (isolated molecules, 298.15 K, ±0.03 eV):

reaction	ΔH (eV)
C=Cc1cc(SC)nc(N)n1 + water, O → CSc1cc(CCO)nc(N)n1	-0.403
C=Cc1cc(SC)nc(N)n1 + hydrogen chloride, Cl → CSc1cc(CCCl)nc(N)n1	-0.576
C=Cc1nc(Br)cc(C=O)n1 + hydrogen bromide, Br → O=Cc1cc(Br)nc(CCBr)n1	-0.652
C=Cc1nc(Br)cc(C=O)n1 + hydroxylamine, NO → C=Cc1nc(Br)cc(C=NO)n1 + water, O	-0.655
C=Cc1nc(C(C)C)cc(N(C)C)n1 + 1,3-butadiene, C=CC=C → CC(C)c1cc(N(C)C)nc(C2CC=CCC2)n1	-1.653
C=Cc1nc(C(C)C)cc(N(C)C)n1 + hydrogen, [H][H] → CCc1nc(C(C)C)cc(N(C)C)n1	-1.212